Distorted molecules: calculated positions (Å), displacements from the relaxed shape (Å), forces (eV/Å, ±0.009) and work on the way back, half of force times distance (eV); atoms in the order of the SMILES, hydrogens last

COC(=O)[C@@H]1C[C@H]1c1ccc(OC)cc1:

atom x y z dx dy dz Fx Fy Fz work
C1 0.223 -1.372 5.098 -0.049 -0.030 -0.035 3.751 -0.221 0.636 0.100
O2 0.615 -1.395 3.667 0.010 0.011 -0.076 -1.814 -2.724 3.428 0.154
C3 0.865 -0.267 3.167 -0.080 -0.043 -0.035 1.585 7.228 4.493 0.297
O4 0.944 0.857 3.850 -0.026 0.046 0.027 -0.840 -4.377 -2.494 0.123
C5 1.256 -0.354 1.851 -0.008 0.002 0.085 0.428 -3.326 -5.681 0.246
C6 2.236 0.584 1.194 -0.007 -0.046 0.007 -0.574 2.504 4.378 0.040
C7 0.856 0.720 0.891 0.062 -0.057 0.025 -3.843 3.112 -1.759 0.230
C8 0.276 0.489 -0.521 0.025 0.018 -0.041 -0.584 -0.641 1.583 0.046
C9 -0.906 1.183 -0.910 -0.047 0.021 0.038 2.699 -4.583 -5.693 0.220
C10 -1.479 1.025 -2.211 -0.073 0.117 -0.005 5.508 -4.454 1.430 0.465
C11 -0.750 -0.074 -3.025 0.082 -0.011 -0.008 -5.137 3.666 -0.826 0.227
O12 -1.291 -0.319 -4.308 -0.015 0.076 -0.048 3.444 -1.931 1.675 0.139
C13 -2.420 0.291 -4.748 -0.008 -0.008 -0.012 1.937 2.604 -3.320 -0.002
C14 0.298 -0.791 -2.554 0.015 -0.020 0.008 1.134 -1.744 -1.719 -0.019
C15 0.791 -0.532 -1.302 -0.022 -0.027 0.011 0.817 1.120 0.611 0.021
H16 1.077 -0.966 5.772 -0.049 0.031 0.061 -0.848 -0.864 -1.540 0.040
H17 0.042 -2.392 5.394 0.041 -0.039 -0.020 -0.335 -0.102 -0.284 0.002
H18 -0.504 -0.680 5.340 0.057 -0.018 0.049 -2.025 1.036 -0.314 0.075
H19 1.183 -1.431 1.328 -0.046 -0.076 -0.031 0.238 2.479 1.506 0.123
H20 2.658 1.363 1.851 -0.008 0.024 -0.032 -0.231 -0.625 -0.311 0.002
H21 2.828 0.282 0.475 -0.070 0.013 0.066 2.936 -1.949 -3.224 0.222
H22 0.328 1.636 1.322 0.042 0.066 -0.075 0.869 -1.505 -0.116 0.027
H23 -1.255 1.838 -0.318 0.059 -0.081 0.005 -2.626 4.685 4.298 0.256
H24 -2.303 1.544 -2.529 -0.034 0.075 0.001 -1.687 1.004 -0.819 -0.066
H25 -3.179 0.147 -4.103 0.099 0.027 -0.006 -2.999 -0.577 1.875 0.162
H26 -2.216 1.407 -4.835 0.007 0.035 -0.038 -0.528 -0.977 -0.046 0.018
H27 -2.597 -0.098 -5.796 0.010 -0.007 -0.067 -0.097 0.381 1.367 0.048
H28 0.825 -1.567 -3.197 0.110 -0.042 0.007 -1.049 1.138 0.757 0.079
H29 1.726 -0.983 -1.002 0.049 0.085 -0.017 -0.127 -0.355 0.110 0.019

Sum of the work: 3.295 eV. Energy above the relaxed shape: 3.309 eV

C#CC[C@@H](N)C(=O)OC:

atom x y z dx dy dz Fx Fy Fz work
C1 2.350 -1.325 -1.037 0.038 0.025 0.069 -1.310 0.421 -0.450 0.035
C2 1.285 -0.854 -1.371 0.032 -0.004 0.018 0.151 0.094 -0.264 0.000
C3 0.002 -0.233 -1.707 0.057 0.028 -0.037 -2.547 -6.691 1.883 0.201
C4 -1.047 -0.476 -0.488 -0.022 -0.011 0.012 1.056 2.519 -0.918 0.031
N5 -1.255 -1.871 -0.338 0.041 0.003 -0.014 -0.954 -0.454 1.860 0.033
C6 -0.397 0.280 0.751 0.107 0.064 -0.010 -2.952 -5.823 2.362 0.356
O7 -0.325 -0.352 1.871 0.054 -0.031 0.041 0.521 3.047 -3.784 0.111
O8 -0.263 1.527 0.493 -0.033 0.018 -0.044 1.391 1.605 1.744 0.047
C9 0.228 2.225 1.704 -0.021 0.002 0.020 3.466 -1.466 -2.923 0.067
H10 3.240 -1.827 -0.842 -0.010 -0.039 0.028 0.796 -0.322 0.281 -0.006
H11 -0.570 -0.716 -2.526 -0.082 0.019 0.024 0.994 0.064 0.098 0.039
H12 0.049 0.711 -1.872 -0.010 -0.091 0.000 0.645 6.089 -1.074 0.280
H13 -2.031 0.093 -0.765 -0.074 0.050 -0.004 1.741 -1.051 0.552 0.092
H14 -1.873 -2.000 0.521 -0.012 0.010 0.017 1.236 -0.008 -1.487 0.020
H15 -0.344 -2.280 -0.101 0.078 0.073 0.036 -0.532 -0.004 0.006 0.021
H16 -0.470 2.206 2.403 0.021 0.013 -0.077 -3.077 -0.278 3.101 0.154
H17 1.187 1.779 2.067 0.011 -0.004 0.028 -1.008 0.194 -0.428 0.012
H18 0.399 3.180 1.356 -0.011 -0.061 0.009 0.386 2.067 -0.560 0.068

Sum of the work: 1.560 eV. Energy above the relaxed shape: 1.537 eV

CS(=O)(=O)/C=N/C(=O)Cc1ccccc1:

atom x y z dx dy dz Fx Fy Fz work
C1 0.738 1.293 -3.679 0.094 0.023 -0.050 -8.215 -4.408 1.191 0.467
S2 0.923 -0.135 -2.623 -0.069 0.047 0.074 4.617 -1.920 -3.353 0.328
O3 -0.125 -1.097 -2.729 0.002 -0.024 0.050 -0.802 0.412 0.032 0.005
O4 2.287 -0.603 -2.992 -0.021 0.043 0.024 -2.013 0.550 1.017 -0.045
C5 1.045 0.350 -0.986 -0.007 -0.045 0.026 -1.028 3.780 -0.105 0.083
N6 0.706 1.576 -0.739 0.066 0.027 -0.019 -0.686 -2.126 0.854 0.059
C7 0.643 1.975 0.688 -0.007 0.009 0.052 -6.333 -4.133 -4.458 0.112
O8 1.499 2.551 1.102 -0.096 0.021 -0.016 7.367 4.942 4.240 0.336
C9 -0.667 1.659 1.382 -0.026 0.002 0.017 0.377 -1.501 -0.516 0.011
C10 -0.705 0.154 1.670 0.030 -0.013 0.085 -7.535 4.557 -10.671 0.596
C11 -1.489 -0.635 0.716 0.031 -0.003 -0.040 0.795 -2.376 2.655 0.037
C12 -1.502 -2.079 0.944 0.031 -0.065 0.031 -0.494 5.113 -1.850 0.203
C13 -0.727 -2.626 1.883 0.032 -0.018 -0.021 1.445 -0.696 3.039 0.003
C14 -0.004 -1.797 2.756 -0.032 0.020 0.021 0.367 -0.631 -1.030 0.023
C15 -0.005 -0.392 2.504 -0.048 0.045 -0.070 7.690 -5.097 10.419 0.664
H16 -0.291 1.656 -3.303 0.012 -0.031 0.003 1.405 0.004 -0.823 -0.007
H17 1.375 1.983 -3.542 -0.081 0.004 -0.043 4.967 4.595 0.898 0.211
H18 0.557 0.926 -4.675 -0.031 -0.003 -0.015 0.438 -0.258 -0.247 0.005
H19 1.484 -0.378 -0.370 0.033 -0.027 -0.050 0.292 -1.035 1.121 0.009
H20 -0.691 2.103 2.332 -0.072 -0.098 0.025 0.155 1.228 1.045 0.053
H21 -1.492 1.998 0.770 -0.010 -0.007 0.005 -0.218 -0.118 -0.076 -0.001
H22 -2.144 -0.188 -0.008 -0.030 -0.014 0.016 0.030 0.143 -0.197 0.003
H23 -2.116 -2.634 0.336 0.023 -0.012 0.078 -1.200 -1.348 -1.330 0.058
H24 -0.759 -3.695 2.076 0.009 -0.014 0.049 0.133 0.146 -0.150 0.004
H25 0.644 -2.294 3.498 0.012 -0.020 -0.008 -0.452 0.760 -0.307 0.009
H26 0.657 0.183 3.255 -0.006 0.005 0.042 -1.103 -0.583 -1.396 0.027

Sum of the work: 3.252 eV. Energy above the relaxed shape: 3.040 eV

Cc1ccc([C@@H](CN)C[S@](C)=O)cc1:

atom x y z dx dy dz Fx Fy Fz work
C1 -3.279 2.370 2.644 -0.026 -0.004 0.005 2.025 0.256 -0.011 0.027
C2 -2.168 1.518 1.992 0.019 -0.009 -0.011 -2.372 0.053 -1.343 0.015
C3 -0.945 1.347 2.573 0.008 0.004 -0.046 -1.127 1.146 1.851 0.045
C4 0.006 0.591 2.008 -0.034 0.013 -0.007 2.849 -1.251 -0.438 0.055
C5 -0.192 -0.020 0.771 -0.022 0.006 -0.006 1.552 -0.210 0.718 0.020
C6 0.910 -0.838 0.153 -0.017 0.008 0.016 0.955 -0.908 -0.730 0.018
C7 0.507 -2.354 -0.184 0.005 -0.061 -0.011 -0.563 2.942 0.586 0.094
N8 -0.279 -2.392 -1.376 0.035 -0.009 0.006 -2.093 -1.472 -0.009 0.030
C9 1.465 -0.101 -1.128 0.023 0.003 -0.028 -1.037 0.742 1.869 0.037
S10 2.846 -0.908 -1.877 -0.026 -0.007 -0.014 1.096 0.393 1.118 0.023
C11 3.161 0.378 -3.035 -0.013 -0.010 0.040 2.088 -0.432 -1.935 0.050
O12 2.383 -2.084 -2.626 0.010 -0.008 0.006 -0.490 -0.548 -0.585 0.002
C13 -1.391 0.178 0.157 0.017 0.019 0.002 -1.061 -0.799 -1.878 0.018
C14 -2.403 0.893 0.725 -0.006 -0.027 -0.040 0.811 1.420 2.687 0.075
H15 -4.248 2.033 2.393 -0.001 0.022 0.012 -0.951 -0.405 -0.302 0.006
H16 -3.174 2.402 3.731 -0.014 0.027 0.007 -0.006 -0.205 -0.097 0.003
H17 -3.166 3.409 2.314 0.016 0.000 0.014 -0.139 -0.128 -0.068 0.002
H18 -0.808 1.783 3.552 -0.043 -0.014 -0.032 0.272 0.091 0.062 0.007
H19 0.987 0.481 2.530 -0.004 0.036 0.013 -0.874 -0.039 -0.520 0.002
H20 1.772 -0.886 0.856 0.023 0.018 -0.001 -0.603 0.019 -0.202 0.007
H21 1.400 -2.888 -0.248 -0.002 0.024 -0.010 1.489 -1.131 -0.011 0.015
H22 -0.089 -2.680 0.647 -0.008 -0.029 -0.029 -0.160 -0.360 0.416 0.000
H23 0.297 -2.435 -2.186 -0.013 0.031 -0.009 0.578 -0.122 -0.585 0.003
H24 -0.869 -3.259 -1.365 0.002 -0.034 -0.009 0.803 1.236 -0.179 0.019
H25 1.764 0.930 -0.756 0.003 0.026 0.067 -0.146 -1.102 -0.791 0.041
H26 0.660 -0.037 -1.856 -0.011 0.003 0.012 -0.026 0.195 -0.216 0.001
H27 4.027 0.011 -3.715 0.055 -0.017 0.003 -1.500 0.521 1.102 0.044
H28 3.485 1.307 -2.595 0.004 0.007 -0.026 0.074 0.144 0.509 0.006
H29 2.298 0.561 -3.642 0.033 0.019 0.012 -0.555 -0.033 -0.376 0.012
H30 -1.582 -0.293 -0.804 0.012 0.025 -0.007 0.174 -0.005 0.091 -0.001
H31 -3.337 1.042 0.273 0.016 0.000 0.003 -1.063 -0.004 -0.732 0.010

Sum of the work: 0.687 eV. Energy above the relaxed shape: 0.694 eV